**Enthalpies of isomers of C7H10BF4NO3 (calculated, isolated molecules, 298.15 K, ±0.3 kcal/mol)**

isomer                                   ΔH relative to the lowest isomer listed (kcal/mol)
OB(O)/C=C\[C@@H]1OCN(C(F)(F)F)C[C@@H]1F  3.9
OB(O)/C=C/[C@@H]1OCN(C(F)(F)F)C[C@@H]1F  1.7
OB(O)/C=C/[C@@H]1OCN(C(F)(F)F)C[C@H]1F   0.0
OB(O)/C=C\[C@@H]1OCN(C(F)(F)F)C[C@H]1F   1.0